Computed isomers (gas phase, 298.15 K, ±0.2 kcal/mol)

C11H14O2

isomer: relative enthalpy (kcal/mol)
C#CC[C@H](O)/C=C\C(=O)C1CCC1: 0.2
C#CC[C@H](O)/C=C/C(=O)C1CCC1: 0.0

C6H11ClOSi

C=C[C@H]([SiH3])OC/C=C/Cl: 0.1
C=C[C@H]([SiH3])OC/C=C\Cl: 0.0

C13H16N4O2S

NNc1c([C@H](O)[C@@H]2C[C@@H]3C[C@@H]3C2)nnc2cc(S)oc12: 3.5
NNc1c([C@H](O)[C@H]2C[C@@H]3C[C@@H]3C2)nnc2cc(S)oc12: 0.0